**Conformers, calculated (gas phase, atoms numbered as in the SMILES, hydrogens last, machine-learned potential, ±0.4 kJ/mol)**

COc1ccc(CC(=O)CCl)cc1:

conformer,shape,relative energy (kJ/mol)
1,C1-O2-C3-C4 -1°; C5-C6-C7-C8 110°; C6-C7-C8-O9 114°; C7-C8-C10-Cl11 -51°,0.0
2,C1-O2-C3-C4 -1°; C5-C6-C7-C8 74°; C6-C7-C8-O9 -114°; C7-C8-C10-Cl11 53°,0.2

COc1ccc(CC(=O)C[SiH3])cc1:

conformer,shape,relative energy (kJ/mol)
1,C1-O2-C3-C4 -1°; C5-C6-C7-C8 109°; C6-C7-C8-O9 118°; C7-C8-C10-Si11 94°,0.0
2,C1-O2-C3-C4 0°; C5-C6-C7-C8 64°; C6-C7-C8-O9 -105°; C7-C8-C10-Si11 92°,2.4
3,C1-O2-C3-C4 180°; C5-C6-C7-C8 111°; C6-C7-C8-O9 118°; C7-C8-C10-Si11 -84°,2.7
4,C1-O2-C3-C4 2°; C5-C6-C7-C8 114°; C6-C7-C8-O9 122°; C7-C8-C10-Si11 -80°,3.0
5,C1-O2-C3-C4 -179°; C5-C6-C7-C8 -66°; C6-C7-C8-O9 131°; C7-C8-C10-Si11 -77°,3.1

COc1ccc(CC(=O)Cc2ccco2)cc1:

conformer,shape,relative energy (kJ/mol)
1,C1-O2-C3-C4 0°; C5-C6-C7-C8 61°; C6-C7-C8-O9 -113°; C7-C8-C10-C11 43°; C8-C10-C11-C12 -119°,0.0
2,C1-O2-C3-C4 1°; C5-C6-C7-C8 63°; C6-C7-C8-O9 -111°; C7-C8-C10-C11 45°; C8-C10-C11-C12 -118°,0.0
3,C1-O2-C3-C4 -179°; C5-C6-C7-C8 -60°; C6-C7-C8-O9 114°; C7-C8-C10-C11 -43°; C8-C10-C11-C12 120°,0.1
4,C1-O2-C3-C4 -1°; C5-C6-C7-C8 73°; C6-C7-C8-O9 -105°; C7-C8-C10-C11 61°; C8-C10-C11-C12 81°,2.1
5,C1-O2-C3-C4 0°; C5-C6-C7-C8 109°; C6-C7-C8-O9 106°; C7-C8-C10-C11 -60°; C8-C10-C11-C12 -85°,2.1

CP(C)(=O)CC(=O)CC(F)(F)F:

conformer,shape,relative energy (kJ/mol)
1,C1-P2-C5-C6 72°; P2-C5-C6-O7 -94°; C5-C6-C8-C9 76°; C6-C8-C9-F10 55°,0.0
2,C1-P2-C5-C6 74°; P2-C5-C6-O7 -94°; C5-C6-C8-C9 67°; C6-C8-C9-F10 50°,0.1
3,C1-P2-C5-C6 -69°; P2-C5-C6-O7 95°; C5-C6-C8-C9 178°; C6-C8-C9-F10 -61°,2.4

CP(C)(=O)CC(=O)CCc1ccccc1:

conformer,shape,relative energy (kJ/mol)
1,C1-P2-C5-C6 -167°; P2-C5-C6-O7 104°; C5-C6-C8-C9 153°; C6-C8-C9-C10 -64°; C8-C9-C10-C11 -65°,0.0
2,C1-P2-C5-C6 178°; P2-C5-C6-O7 89°; C5-C6-C8-C9 172°; C6-C8-C9-C10 -180°; C8-C9-C10-C11 77°,7.2
3,C1-P2-C5-C6 -179°; P2-C5-C6-O7 -89°; C5-C6-C8-C9 173°; C6-C8-C9-C10 -76°; C8-C9-C10-C11 98°,7.8
4,C1-P2-C5-C6 -67°; P2-C5-C6-O7 104°; C5-C6-C8-C9 -89°; C6-C8-C9-C10 64°; C8-C9-C10-C11 67°,8.4

CP(C)(=O)CC(=O)C[N+](=O)[O-]:

conformer,shape,relative energy (kJ/mol)
1,C1-P2-C5-C6 175°; P2-C5-C6-O7 92°; C5-C6-C8-N9 -65°; C6-C8-N9-O10 -14°,0.0
2,C1-P2-C5-C6 -78°; P2-C5-C6-O7 92°; C5-C6-C8-N9 -64°; C6-C8-N9-O10 77°,0.5
3,C1-P2-C5-C6 -65°; P2-C5-C6-O7 100°; C5-C6-C8-N9 176°; C6-C8-N9-O10 95°,0.8
4,C1-P2-C5-C6 -75°; P2-C5-C6-O7 96°; C5-C6-C8-N9 -76°; C6-C8-N9-O10 55°,1.0